Computed geometry and vibrations (isolated molecules, Å, at the energy minimum)

**CC(=O)CC=C=COC(C)=O, C8H10O3**

Frequencies (harmonic, cm-1): 27, 28, 48, 54, 69, 112, 119, 143, 215, 276, 314, 384, 412, 464, 511, 560, 597, 603, 646, 750, 836, 858, 898, 935, 956, 992, 1032, 1068, 1071, 1105, 1179, 1188, 1220, 1263, 1306, 1355, 1398, 1410, 1447, 1469, 1477, 1480, 1487, 1487, 1780, 1815, 2045, 3019, 3044, 3068, 3090, 3114, 3143, 3164, 3166, 3185, 3226
Zero-point energy: 103.1 kcal/mol
Entropy at 298.15 K (vibrations below 60 cm^-1 counted as 60): 481.1 J/(mol K)
Rotational constants (GHz): 3.860, 0.311, 0.308

21
CC(=O)CC=C=COC(C)=O C8H10O3
C 4.18 -0.71 -1.24
H -5.41 1.75 0.24
C 1.74 -0.94 -0.51
H 4.11 0.34 -1.52
O 3.57 -1.27 0.99
H 1.55 -1.82 -1.13
H 1.05 -1.65 1.46
H 3.94 -1.30 -2.13
O -3.13 2.51 1.13
C -4.68 0.96 0.13
C 3.21 -0.99 -0.13
H 5.19 -0.92 -0.91
H 1.56 -0.07 -1.15
C -1.14 0.76 0.96
C -0.18 -0.10 0.81
C 0.83 -0.93 0.68
H -4.58 0.69 -0.92
C -3.36 1.43 0.65
H -1.04 1.72 1.43
O -2.42 0.46 0.50
H -4.99 0.07 0.67

**CNc1cnc(Sc2ccncn2)cc1CNC(C)=O, C13H15N5OS**

Frequencies (harmonic, cm-1): 12, 22, 39, 43, 52, 67, 104, 122, 144, 155, 170, 186, 200, 228, 252, 298, 310, 350, 367, 372, 432, 443, 458, 472, 496, 508, 528, 570, 622, 630, 639, 673, 680, 697, 750, 772, 773, 802, 834, 869, 903, 913, 926, 979, 999, 1004, 1017, 1037, 1063, 1087, 1100, 1106, 1138, 1153, 1163, 1169, 1196, 1213, 1222, 1254, 1296, 1302, 1318, 1322, 1351, 1380, 1408, 1412, 1414, 1473, 1480, 1481, 1487, 1495, 1500, 1517, 1523, 1551, 1566, 1582, 1608, 1629, 1641, 1721, 3008, 3060, 3068, 3072, 3123, 3144, 3146, 3154, 3174, 3181, 3190, 3190, 3228, 3476, 3652
Zero-point energy: 173.1 kcal/mol
Entropy at 298.15 K (vibrations below 60 cm^-1 counted as 60): 598.8 J/(mol K)
Rotational constants (GHz): 0.744, 0.134, 0.126

35
CNc1cnc(Sc2ccncn2)cc1CNC(C)=O C13H15N5OS
C -0.35 -3.18 4.27
N -0.85 -1.30 2.83
H -0.11 2.09 -2.43
H -0.16 1.78 1.29
H -0.89 -2.81 0.47
C -0.95 -2.63 3.00
H 1.47 -1.44 -1.97
N 0.00 5.19 -3.74
H -0.34 -0.76 3.50
C 0.11 -1.20 -0.30
C 0.18 3.12 -2.54
N 1.61 0.46 -1.24
C 1.09 -0.76 -1.22
C 0.19 1.02 0.60
H 1.20 6.69 -3.00
H -0.40 -4.40 -1.07
N -0.39 -2.47 -0.35
O -1.48 -3.37 2.18
H -0.03 -3.18 -2.29
C 1.10 3.73 -1.69
H 1.20 -3.64 -1.10
H -1.06 3.50 -4.25
H -2.15 -1.26 1.23
S 1.89 2.96 -0.33
C -0.34 -0.26 0.64
C 1.16 1.34 -0.35
H -1.09 -3.79 4.77
C -1.39 -0.61 1.66
H -0.00 -2.40 4.95
N 1.47 5.01 -1.86
H -1.88 0.31 2.00
C 0.90 5.66 -2.87
H 0.49 -3.82 4.01
C 0.13 -3.47 -1.25
C -0.34 3.91 -3.55

**NC[C@H](C[SiH3])c1ccncc1, C8H14N2Si**

Frequencies (harmonic, cm-1): 34, 47, 80, 112, 135, 174, 210, 229, 284, 305, 384, 417, 432, 503, 562, 566, 644, 677, 757, 758, 762, 822, 842, 873, 887, 936, 945, 963, 969, 980, 1005, 1008, 1038, 1052, 1091, 1102, 1108, 1152, 1165, 1218, 1241, 1248, 1269, 1330, 1347, 1384, 1385, 1406, 1447, 1450, 1495, 1531, 1609, 1647, 1666, 2239, 2250, 2259, 3014, 3022, 3040, 3069, 3086, 3170, 3171, 3187, 3190, 3498, 3583
Zero-point energy: 129.3 kcal/mol
Entropy at 298.15 K (vibrations below 60 cm^-1 counted as 60): 453.4 J/(mol K)
Rotational constants (GHz): 1.066, 0.782, 0.548

25
NC[C@H](C[SiH3])c1ccncc1 C8H14N2Si
H -2.39 -0.49 0.54
N -2.65 1.00 -0.87
H 0.68 1.61 3.32
H 1.99 -2.03 -1.94
C -0.20 -1.92 -0.28
C 0.16 0.54 0.15
H -0.45 -2.11 0.77
H -0.35 -0.32 -1.71
Si 1.62 -2.33 -0.54
C -0.60 -0.49 -0.66
H 2.49 -1.54 0.35
H 2.38 3.08 -0.11
H -2.62 -1.06 -1.10
H -2.22 1.73 -0.32
H -0.60 -0.08 2.08
C 0.04 0.60 1.54
N 1.59 2.43 1.67
C 1.02 1.45 -0.45
C -2.12 -0.30 -0.50
H 1.84 -3.77 -0.29
H -0.79 -2.62 -0.87
H -2.44 1.20 -1.84
C 1.70 2.37 0.34
C 0.77 1.55 2.24
H 1.16 1.46 -1.52

**NN[C@H]1C[C@H]2CC[C@H](Oc3ccccn3)CN[C@@H]21, C13H20N4O**

Frequencies (harmonic, cm-1): 26, 48, 64, 74, 102, 121, 138, 171, 207, 232, 261, 290, 312, 324, 357, 371, 419, 437, 458, 485, 502, 534, 540, 619, 625, 666, 712, 736, 749, 793, 798, 807, 827, 857, 876, 879, 903, 926, 951, 959, 980, 981, 1005, 1005, 1023, 1058, 1060, 1066, 1082, 1095, 1112, 1122, 1134, 1145, 1159, 1182, 1203, 1205, 1225, 1230, 1253, 1262, 1266, 1276, 1286, 1314, 1315, 1320, 1339, 1353, 1362, 1365, 1376, 1387, 1402, 1406, 1429, 1470, 1482, 1490, 1491, 1505, 1510, 1512, 1515, 1620, 1648, 1679, 3004, 3029, 3033, 3037, 3041, 3043, 3053, 3066, 3076, 3092, 3113, 3116, 3179, 3193, 3214, 3220, 3430, 3507, 3518, 3559
Zero-point energy: 207.8 kcal/mol
Entropy at 298.15 K (vibrations below 60 cm^-1 counted as 60): 533.2 J/(mol K)
Rotational constants (GHz): 0.913, 0.204, 0.197

38
NN[C@H]1C[C@H]2CC[C@H](Oc3ccccn3)CN[C@@H]21 C13H20N4O
C 0.73 1.15 1.14
C -3.78 -1.37 -2.45
H 2.02 2.93 2.69
C 1.56 -0.08 0.74
H -1.61 -2.00 -4.95
N 2.13 3.18 1.72
H 0.53 1.12 2.22
H -1.86 0.67 1.85
C -1.26 -1.02 0.70
N -0.51 1.43 0.47
C -0.26 -1.58 1.71
N 3.42 3.78 1.60
N -2.95 -1.27 -1.39
H 3.08 0.61 2.15
C -3.35 -1.62 -3.74
H 1.54 -2.23 0.71
H 1.80 -1.54 2.30
H -2.22 -1.53 0.85
H 1.50 -0.16 -0.35
H -4.07 -1.69 -4.54
O -0.77 -1.35 -0.61
C -1.56 0.48 0.81
H -0.05 -1.83 -3.00
H 3.39 4.42 0.83
C 1.23 -1.42 1.37
H -0.47 -1.10 2.66
H 4.12 3.07 1.38
H -4.83 -1.23 -2.23
H -2.43 0.70 0.19
C 1.96 2.01 0.89
H 3.72 0.59 0.48
C -1.66 -1.43 -1.62
H -0.47 -2.64 1.85
C -1.98 -1.80 -3.96
H -0.36 1.40 -0.53
C -1.12 -1.70 -2.89
C 2.83 0.73 1.10
H 2.00 2.32 -0.16